Calculated deprotonation enthalpies of C=CCC(=NO)OC (gas phase, 298.15 K, from a machine-learned potential, ±0.5 kcal/mol)

| ion formed | atom | deprotonation enthalpy (kcal/mol) |
| --- | --- | --- |
| C=CCC(=N[O-])OC | O | 364.2 |